Calculated forces (±0.009 eV/Å), one bond to hydrogen stretched or pressed. Atoms in the order of the SMILES, hydrogens last

molecule                    bond     relaxed length (Å)  length (Å)  force on H, away from its neighbour (eV/Å)  energy above the relaxed shape (eV)
CC(C)(C)C1=C[C@@H](CCl)C1   C1–H11   1.091               1.200       -2.629                                      0.160
C=CC[C@@H](F)CC=O           C7–H17   1.104               1.015       3.456                                       0.140
C[S@@](=O)c1ccnc([SiH3])n1  Si9–H17  1.474               1.620       -1.979                                      0.162